Computed bond lengths and angles (isolated molecules, atoms numbered as in the SMILES, hydrogens last)

CN(C)[C@@H]1CCCC[C@]1(CCO)N(C)c1cccnc1F:

bond	length (Å)
C1-N2	1.453
N2-C3	1.454
N2-C4	1.474
C4-C5	1.543
C5-C6	1.529
C6-C7	1.522
C7-C8	1.526
C8-C9	1.535
C9-C10	1.549
C10-C11	1.516
C11-O12	1.428
C9-N13	1.484
N13-C14	1.456
N13-C15	1.413
C15:C16	1.391
C16:C17	1.393
C17:C18	1.382
C18:N19	1.340
N19:C20	1.305
C20-F21	1.338
C9-C4	1.565
C20:C15	1.405

angle	value (degrees)
C1-N2-C3	108.7
C1-N2-C4	117.5
C3-N2-C4	110.8
N2-C4-C5	114.8
N2-C4-C9	114.4
C5-C4-C9	111.9
C4-C5-C6	115.2
C5-C6-C7	111.5
C6-C7-C8	111.7
C7-C8-C9	112.7
C8-C9-C10	109.8
C8-C9-N13	110.2
C8-C9-C4	111.3
C10-C9-N13	106.6

Cc1cccc(S(C)(=O)=O)c1/N=C\c1cncnn1:

bond	length (Å)
C1-C2	1.502
C2:C3	1.393
C3:C4	1.390
C4:C5	1.387
C5:C6	1.391
C6-S7	1.768
S7-C8	1.762
S7=O9	1.433
S7=O10	1.437
C6:C11	1.401
C11-N12	1.409
N12=C13	1.271
C13-C14	1.480
C14:C15	1.403
C15:N16	1.322
N16:C17	1.337
C17:N18	1.330
N18:N19	1.328
C11:C2	1.403
N19:C14	1.333

angle	value (degrees)
C1-C2-C3	121.1
C1-C2-C11	120.5
C3-C2-C11	118.3
C2-C3-C4	122.0
C3-C4-C5	119.6
C4-C5-C6	119.4
C5-C6-S7	117.8
C5-C6-C11	121.1
S7-C6-C11	121.0
C6-S7-C8	104.3
C6-S7-O9	107.7
C6-S7-O10	107.7
C8-S7-O9	108.2
C8-S7-O10	108.3

C=CCCN(C)/C=C/c1ccc(OC)cc1:

bond	length (Å)
C1=C2	1.332
C2-C3	1.495
C3-C4	1.533
C4-N5	1.452
N5-C6	1.444
N5-C7	1.381
C7=C8	1.347
C8-C9	1.464
C9:C10	1.404
C10:C11	1.382
C11:C12	1.396
C12-O13	1.363
O13-C14	1.412
C12:C15	1.390
C15:C16	1.394
C16:C9	1.394

angle	value (degrees)
C1-C2-C3	124.4
C2-C3-C4	111.3
C3-C4-N5	114.3
C4-N5-C6	116.0
C4-N5-C7	115.8
C6-N5-C7	117.2
N5-C7-C8	126.8
C7-C8-C9	123.9
C8-C9-C10	123.1
C8-C9-C16	119.7
C10-C9-C16	117.2
C9-C10-C11	121.4
C10-C11-C12	120.4
C11-C12-O13	115.9

COCC(=O)C(=O)[S@@](C)=O:

bond	length (Å)
C1-O2	1.418
O2-C3	1.407
C3-C4	1.504
C4=O5	1.202
C4-C6	1.545
C6=O7	1.194
C6-S8	1.856
S8-C9	1.801
S8=O10	1.485

angle	value (degrees)
C1-O2-C3	112.4
O2-C3-C4	106.5
C3-C4-O5	125.6
C3-C4-C6	115.1
O5-C4-C6	119.3
C4-C6-O7	124.1
C4-C6-S8	114.1
O7-C6-S8	121.7
C6-S8-C9	92.5
C6-S8-O10	106.5
C9-S8-O10	107.4